Computed isomers (isolated molecules, 298.15 K)

C5H13FO2Si (±1.7 kJ/mol):

| isomer | enthalpy above the lowest of these (kJ/mol) |
| --- | --- |
| C[Si](C)(C)CC(O)(O)F | 0 |
| COC([SiH3])(CCF)OC | 312 |

C7H11NS2 (±1.9 kJ/mol):

| isomer | enthalpy above the lowest of these (kJ/mol) |
| --- | --- |
| NC[C@H](S)Cc1cccs1 | 0 |
| NC[C@H](CS)c1cccs1 | 1 |
| C=CCCSSCCC#N | 48 |
| CSc1cscc1N(C)C | 51 |
| N#CCCSSCC1CC1 | 75 |
| N#CCSSCC1CCC1 | 75 |

C15H20N2O3S (±1.3 kJ/mol):

| isomer | enthalpy above the lowest of these (kJ/mol) |
| --- | --- |
| NC(=O)OCC[C@H]1C[C@@H](C(=O)Nc2ccccc2)CCS1 | 0 |
| NC(=O)OCC[C@H]1C[C@H](C(=O)Nc2ccccc2)CCS1 | 1 |

C17H24N4O (±4 kJ/mol):

| isomer | enthalpy above the lowest of these (kJ/mol) |
| --- | --- |
| O=C(Nc1ccccc1)[C@H]1CCC[C@H]2NC[C@@H]3NCN[C@@H]3[C@@H]21 | 0 |
| CC(C)(C)O/C(=N/[C@H]1CCCNC1)n1cnc2ccccc21 | 55 |
| Cc1nnc2cccc([C@H](CCCO)C3CCNCC3)c2n1 | 140 |
| c1ccc2c(c1)nnn2CN[C@H]1CO[C@H]2CCCCC[C@@H]2C1 | 156 |
| O=C(NCc1ccnnc1)[C@H]1C[C@H]2NCCCC[C@]23CC[C@H]13 | 191 |
| CC(C)(C)c1cncc(NCc2ccc(NOCN)cc2)c1 | 218 |
| C#C[C@]1(NCc2ccc3c(n2)CCCC3)CCC[C@H](NO)N1 | 347 |